## Calculated enthalpies of homolysis (gas phase, 298.15 K, ±0.5 kcal/mol)

### O=C1CC(F)CN1Cl

bond: radicals formed | enthalpy of homolysis (kcal/mol)
C-F: O=C1C[CH]CN1Cl + fluorine atom, [F] | 112.0
C-H: O=C1C[C](F)CN1Cl + hydrogen atom, [H] | 100.4
C-H: O=C1[CH]C(F)CN1Cl + hydrogen atom, [H] | 97.8
C-H: O=C1CC(F)[CH]N1Cl + hydrogen atom, [H] | 93.7
Cl-N: O=C1CC(F)C[N]1 + chlorine atom, [Cl] | 63.3

### O=C1CC(O)CN1F

O-H: [O]C1CC(=O)N(F)C1 + hydrogen atom, [H] | 107.2
C-H: O=C1[CH]C(O)CN1F + hydrogen atom, [H] | 96.3
C-H: O=C1C[C](O)CN1F + hydrogen atom, [H] | 96.1
C-H: O=C1CC(O)[CH]N1F + hydrogen atom, [H] | 95.5
C-O: O=C1C[CH]CN1F + hydroxyl radical, [OH] | 94.2
F-N: O=C1CC(O)C[N]1 + fluorine atom, [F] | 70.0